Conformers, calculated (isolated molecules, atoms numbered as in the SMILES, hydrogens last, ±0.1 kcal/mol):

**C/C(S)=C\c1nn[nH]n1**

| conformer | shape | energy above the lowest (kcal/mol) |
| --- | --- | --- |
| 1 | C1-C2-S3-H13 -16°; C2-C4-C5-N6 -1° | 0.00 |
| 2 | C1-C2-S3-H13 176°; C2-C4-C5-N6 -6° | 0.25 |
| 3 | C1-C2-S3-H13 -179°; C2-C4-C5-N6 -180° | 0.43 |
| 4 | C1-C2-S3-H13 -6°; C2-C4-C5-N6 176° | 0.51 |

**C/C(=N/O)c1cnncn1**

| conformer | shape | energy above the lowest (kcal/mol) |
| --- | --- | --- |
| 1 | C2-N3-O4-H14 -177°; C1-C2-C5-C6 147° | 0.00 |
| 2 | C2-N3-O4-H14 0°; C1-C2-C5-C6 0°; hydrogen bond O4-H···N10 1.74 Å | 1.11 |

**C/C(=N\O)c1cnncn1**

| conformer | shape | energy above the lowest (kcal/mol) |
| --- | --- | --- |
| 1 | C2-N3-O4-H14 -180°; C1-C2-C5-C6 -179° | 0.00 |
| 2 | C2-N3-O4-H14 -179°; C1-C2-C5-C6 -28° | 4.95 |

**OB(O)NCC1CC1**

| conformer | shape | energy above the lowest (kcal/mol) |
| --- | --- | --- |
| 1 | H9-O1-B2-O3 179°; O1-B2-O3-H10 -1°; O1-B2-N4-C5 -178°; B2-N4-C5-C6 115°; N4-C5-C6-C7 82° | 0.00 |
| 2 | H9-O1-B2-O3 1°; O1-B2-O3-H10 -179°; O1-B2-N4-C5 -4°; B2-N4-C5-C6 -98°; N4-C5-C6-C7 151° | 0.20 |
| 3 | H9-O1-B2-O3 2°; O1-B2-O3-H10 2°; O1-B2-N4-C5 -1°; B2-N4-C5-C6 -121°; N4-C5-C6-C7 -153° | 1.62 |